**Conformers of Cl[C@@H]1N[C@H]1C1CC1, computed (gas phase, atoms numbered as in the SMILES, hydrogens last, machine-learned potential, ±0.4 kJ/mol)**

conformer,shape,energy above the lowest (kJ/mol)
1,N3-C4-C5-C6 -51°,0.0
2,N3-C4-C5-C6 -178°,5.8
3,N3-C4-C5-C6 59°,7.4
4,N3-C4-C5-C6 133°,8.3
5,N3-C4-C5-C6 19°,9.1